Calculated positions (Å), a relaxed molecule. Atoms in the order of the SMILES, hydrogens last

# COC(=O)/C=N/O

12
COC(=O)/C=N/O
C -1.141 -1.972 -0.095
O -0.469 -0.775 0.316
C 0.029 -0.060 -0.691
O -0.057 -0.365 -1.856
C 0.719 1.180 -0.265
N 0.777 1.494 0.969
O 1.464 2.686 1.134
H -0.458 -2.622 -0.633
H -1.480 -2.441 0.821
H -1.983 -1.728 -0.738
H 1.158 1.788 -1.048
H 1.442 2.814 2.085

Double bonds: C3=O4, C5=N6

Angles: C1–O2–C3 114°, O2–C3–O4 125°, O2–C3–C5 114°, O4–C3–C5 121°, C3–C5–N6 120°, C5–N6–O7 110°